# Computed enthalpies of isomers (isolated molecules, 298.15 K)

## C11H10Cl2O (±1 kJ/mol)

{"isomer": "O=C1[C@@H](Cl)CC[C@@H]1c1ccc(Cl)cc1", "delta_h_relative_to_the_lowest_isomer_listed_kj_per_mol": 4.8}
{"isomer": "O=C1[C@H](Cl)CC[C@@H]1c1ccc(Cl)cc1", "delta_h_relative_to_the_lowest_isomer_listed_kj_per_mol": 0.0}

## C18H28N2S (±1.3 kJ/mol)

{"isomer": "c1ccc(CC[C@@H]2CC[C@H](N[C@@H]3CCSC3)CCN2)cc1", "delta_h_relative_to_the_lowest_isomer_listed_kj_per_mol": 2.6}
{"isomer": "c1ccc(CC[C@@H]2CC[C@@H](N[C@H]3CCSC3)CCN2)cc1", "delta_h_relative_to_the_lowest_isomer_listed_kj_per_mol": 5.7}
{"isomer": "c1ccc(CC[C@@H]2CC[C@@H](N[C@@H]3CCSC3)CCN2)cc1", "delta_h_relative_to_the_lowest_isomer_listed_kj_per_mol": 4.5}
{"isomer": "c1ccc(CC[C@@H]2CC[C@H](N[C@H]3CCSC3)CCN2)cc1", "delta_h_relative_to_the_lowest_isomer_listed_kj_per_mol": 0.0}

## C4H6N2O2 (±1.5 kJ/mol)

{"isomer": "COCc1cnno1", "delta_h_relative_to_the_lowest_isomer_listed_kj_per_mol": 160.9}
{"isomer": "CCOc1conn1", "delta_h_relative_to_the_lowest_isomer_listed_kj_per_mol": 151.9}
{"isomer": "COc1nc(C)no1", "delta_h_relative_to_the_lowest_isomer_listed_kj_per_mol": 38.8}
{"isomer": "OCCc1ncon1", "delta_h_relative_to_the_lowest_isomer_listed_kj_per_mol": 40.8}
{"isomer": "COCc1nnco1", "delta_h_relative_to_the_lowest_isomer_listed_kj_per_mol": 72.3}
{"isomer": "CCc1noc(O)n1", "delta_h_relative_to_the_lowest_isomer_listed_kj_per_mol": 0.0}
{"isomer": "CCOc1ncon1", "delta_h_relative_to_the_lowest_isomer_listed_kj_per_mol": 64.3}
{"isomer": "OCCc1conn1", "delta_h_relative_to_the_lowest_isomer_listed_kj_per_mol": 112.8}

## C8H9ClF3N7O4 (±1.4 kJ/mol)

{"isomer": "NC(=O)N[C@@](Cl)(C(N)=O)c1nnc([C@@H](N)C(=O)O)n1C(F)(F)F", "delta_h_relative_to_the_lowest_isomer_listed_kj_per_mol": 0.0}
{"isomer": "NC(=O)N[C@@](Cl)(C(N)=O)c1nnc([C@H](N)C(=O)O)n1C(F)(F)F", "delta_h_relative_to_the_lowest_isomer_listed_kj_per_mol": 0.1}

## C13H14 (±1 kJ/mol)

{"isomer": "CC#C/C(C)=C\\Cc1ccccc1", "delta_h_relative_to_the_lowest_isomer_listed_kj_per_mol": 0.0}
{"isomer": "CC#C/C(C)=C/Cc1ccccc1", "delta_h_relative_to_the_lowest_isomer_listed_kj_per_mol": 9.1}

## C13H25N (±1 kJ/mol)

{"isomer": "CC[C@@H]1[C@H]2[C@@H](CC[C@@H]1C)CC[C@H]2NC", "delta_h_relative_to_the_lowest_isomer_listed_kj_per_mol": 23.7}
{"isomer": "CC[C@@H]1[C@@H]2[C@@H](CC[C@@H]1C)CC[C@H]2NC", "delta_h_relative_to_the_lowest_isomer_listed_kj_per_mol": 0.0}
{"isomer": "CC[C@@H]1[C@H]2[C@@H](CC[C@@H]2NC)CC[C@@H]1C", "delta_h_relative_to_the_lowest_isomer_listed_kj_per_mol": 7.6}
{"isomer": "CC[C@@H]1[C@@H]2[C@H](CC[C@@H]1C)CC[C@H]2NC", "delta_h_relative_to_the_lowest_isomer_listed_kj_per_mol": 3.7}

## C4H8BrNO (±0.7 kJ/mol)

{"isomer": "COC/C=N/CBr", "delta_h_relative_to_the_lowest_isomer_listed_kj_per_mol": 0.0}
{"isomer": "COC/C=N\\CBr", "delta_h_relative_to_the_lowest_isomer_listed_kj_per_mol": 8.2}

## C6H9NO3S (±0.9 kJ/mol)

{"isomer": "CC(=O)N/C(O)=C\\C(=O)CS", "delta_h_relative_to_the_lowest_isomer_listed_kj_per_mol": 0.0}
{"isomer": "CC(=O)N/C(O)=C/C(=O)CS", "delta_h_relative_to_the_lowest_isomer_listed_kj_per_mol": 6.5}